# Reaction enthalpies from bond strengths, calculated (gas phase, 298.15 K, bond dissociation enthalpies in kJ/mol, ±2 kJ/mol)

CC(=O)COC(=O)NCS + hydrogen ([H][H]) -> methane (C) + O=CCOC(=O)NCS
Broken: C-C in CC(=O)COC(=O)NCS 358, H-H in hydrogen ([H][H]) 435
Formed: C-H in methane (C) 438, C-H in O=CCOC(=O)NCS 375
ΔH = 793 - 813 = -20 kJ/mol

CC(=O)NCNC(=O)OCC(=O)O + hydrogen chloride (Cl) -> O=C(O)Cl + COC(=O)NCNC(C)=O
Broken: C-C in CC(=O)NCNC(=O)OCC(=O)O 379, Cl-H in hydrogen chloride (Cl) 431
Formed: C-Cl in O=C(O)Cl 352, C-H in COC(=O)NCNC(C)=O 415
ΔH = 810 - 767 = 43 kJ/mol